Calculated conformers (isolated molecules, atoms numbered as in the SMILES, hydrogens last, ±0.4 kJ/mol)

O=CCOC(=O)c1cccc(C(=O)O)c1:

conformer,shape,relative energy (kJ/mol)
1,O1-C2-C3-O4 -2°; C2-C3-O4-C5 -74°; C3-O4-C5-O6 -5°; O4-C5-C7-C8 180°; C10-C11-C12-O13 1°,0.00
2,O1-C2-C3-O4 1°; C2-C3-O4-C5 74°; C3-O4-C5-O6 6°; O4-C5-C7-C8 -178°; C10-C11-C12-O13 179°,0.31
3,O1-C2-C3-O4 0°; C2-C3-O4-C5 76°; C3-O4-C5-O6 6°; O4-C5-C7-C8 7°; C10-C11-C12-O13 0°,0.70
4,O1-C2-C3-O4 1°; C2-C3-O4-C5 75°; C3-O4-C5-O6 6°; O4-C5-C7-C8 7°; C10-C11-C12-O13 -179°,2.17
5,O1-C2-C3-O4 0°; C2-C3-O4-C5 180°; C3-O4-C5-O6 0°; O4-C5-C7-C8 -1°; C10-C11-C12-O13 0°,5.18

O=CCOC(=O)c1cccc(C2CC2)c1:

conformer,shape,relative energy (kJ/mol)
1,O1-C2-C3-O4 0°; C2-C3-O4-C5 -77°; C3-O4-C5-O6 -5°; O4-C5-C7-C8 -5°; C10-C11-C12-C13 145°,0.00
2,O1-C2-C3-O4 2°; C2-C3-O4-C5 75°; C3-O4-C5-O6 5°; O4-C5-C7-C8 7°; C10-C11-C12-C13 58°,4.81
3,O1-C2-C3-O4 2°; C2-C3-O4-C5 76°; C3-O4-C5-O6 5°; O4-C5-C7-C8 -174°; C10-C11-C12-C13 -56°,4.82
4,O1-C2-C3-O4 1°; C2-C3-O4-C5 76°; C3-O4-C5-O6 6°; O4-C5-C7-C8 -174°; C10-C11-C12-C13 127°,5.00
5,O1-C2-C3-O4 0°; C2-C3-O4-C5 -179°; C3-O4-C5-O6 0°; O4-C5-C7-C8 0°; C10-C11-C12-C13 35°,5.18

O=CCOC(=O)c1cccc(Cl)c1:

conformer,shape,relative energy (kJ/mol)
1,O1-C2-C3-O4 1°; C2-C3-O4-C5 75°; C3-O4-C5-O6 6°; O4-C5-C7-C8 -175°,0.00
2,O1-C2-C3-O4 176°; C2-C3-O4-C5 -69°; C3-O4-C5-O6 2°; O4-C5-C7-C8 180°,0.34
3,O1-C2-C3-O4 -1°; C2-C3-O4-C5 -76°; C3-O4-C5-O6 -6°; O4-C5-C7-C8 -8°,0.49
4,O1-C2-C3-O4 0°; C2-C3-O4-C5 -179°; C3-O4-C5-O6 0°; O4-C5-C7-C8 -1°,4.91
5,O1-C2-C3-O4 0°; C2-C3-O4-C5 180°; C3-O4-C5-O6 0°; O4-C5-C7-C8 -180°,5.28